Computed positions (nm), displacements from the relaxed shape (nm), forces (kJ/mol/nm, ±9) and work on the way back, half of force times distance (kJ/mol), a distorted molecule. Atoms in the order of the SMILES, hydrogens last

## N#C[C@H](Cc1ccc([N+](=O)[O-])cc1)C(F)F

atom x y z dx dy dz Fx Fy Fz work
N1 -0.1193 -0.3113 0.0565 -0.0037 0.0205 -0.0096 -2262 -6732 -6783 32.3
C2 -0.0928 -0.2396 0.1336 -0.0020 0.0014 0.0006 1730 5608 5929 -4.0
C3 -0.0660 -0.1288 0.2171 -0.0044 -0.0066 0.0034 2679 3217 -3237 22.0
C4 -0.1288 0.0074 0.1497 -0.0064 0.0029 -0.0007 959 -628 2304 4.8
C5 -0.0659 0.0394 0.0202 -0.0041 -0.0014 0.0028 3046 3362 1394 6.6
C6 0.0415 0.1348 0.0183 0.0014 -0.0014 0.0079 -907 -1463 -3372 12.9
C7 0.1050 0.1664 -0.1163 0.0066 -0.0028 -0.0051 -4287 -2754 9071 33.4
C8 0.0704 0.1199 -0.2244 0.0173 0.0146 0.0010 -10085 -10631 -1144 165.4
N9 0.1115 0.1464 -0.3435 -0.0023 0.0064 0.0112 -7283 -8870 -7630 62.7
O10 0.0635 0.0753 -0.4532 -0.0068 -0.0090 0.0011 1028 2255 3530 11.7
O11 0.1941 0.2165 -0.3502 -0.0099 -0.0059 0.0041 10622 9553 -2261 85.4
C12 -0.0494 -0.0081 -0.2206 -0.0016 -0.0185 0.0017 3264 4806 124 47.0
C13 -0.1044 -0.0169 -0.0986 0.0007 0.0044 0.0013 -3138 -4532 -1686 12.2
C14 0.0878 -0.1138 0.2352 -0.0010 -0.0034 0.0016 -2579 2832 -208 3.7
F15 0.1363 -0.2071 0.3042 0.0025 0.0099 0.0007 1388 -3736 2405 15.9
F16 0.1128 0.0005 0.3100 -0.0010 0.0000 0.0023 -281 -68 -962 1.0
H17 -0.0960 -0.1381 0.3105 0.0088 -0.0010 -0.0023 -2022 -541 4087 13.3
H18 -0.2326 -0.0197 0.1459 -0.0031 -0.0078 0.0065 -609 371 -359 1.7
H19 -0.1118 0.0941 0.2225 -0.0034 0.0079 0.0015 -324 -1368 -860 5.5
H20 0.0793 0.1940 0.0987 0.0056 0.0089 -0.0020 -111 -140 619 1.6
H21 0.1661 0.2347 -0.1147 -0.0107 -0.0081 0.0038 6328 6805 387 60.7
H22 -0.0824 -0.0487 -0.3148 -0.0022 -0.0122 -0.0010 126 -131 166 -0.6
H23 -0.1882 -0.1020 -0.0958 -0.0045 -0.0067 -0.0001 1567 1967 268 10.1
H24 0.1343 -0.1148 0.1427 -0.0107 -0.0115 0.0021 1152 820 -1781 12.7

Sum of the work: 618.1 kJ/mol. Energy above the relaxed shape: 635.7 kJ/mol